Computed enthalpies of isomers of C10H9N9S (gas phase, 298.15 K, ±0.3 kcal/mol)

isomer: relative enthalpy (kcal/mol)
N[C@H](/N=C/c1cc2ccnnc2cn1)Nc1nnsn1: 0.0
N[C@H](/N=C\c1cc2ccnnc2cn1)Nc1nnsn1: 4.3